Calculated bond lengths and angles (gas phase, atoms numbered as in the SMILES, hydrogens last)

**C[Si](C)(C)c1c(S(N)(=O)=O)ccc(NCCO)c1OC(F)(F)F**

bond	length (Å)
C1-Si2	1.861
Si2-C3	1.875
Si2-C4	1.866
Si2-C5	1.935
C5:C6	1.415
C6-S7	1.766
S7-N8	1.644
S7=O9	1.432
S7=O10	1.429
C6:C11	1.389
C11:C12	1.385
C12:C13	1.392
C13-N14	1.378
N14-C15	1.450
C15-C16	1.514
C16-O17	1.411
C13:C18	1.407
C18-O19	1.408
O19-C20	1.353
C20-F21	1.338
C20-F22	1.324
C20-F23	1.326
C18:C5	1.389

angle	value (degrees)
C1-Si2-C3	110.9
C1-Si2-C4	111.6
C1-Si2-C5	109.5
C3-Si2-C4	103.5
C3-Si2-C5	108.5
C4-Si2-C5	112.7
Si2-C5-C6	126.7
Si2-C5-C18	119.1
C6-C5-C18	114.0
C5-C6-S7	120.2
C5-C6-C11	122.2
S7-C6-C11	117.6
C6-S7-N8	103.4
C6-S7-O9	106.7

**C[Si](C)(C)c1c(S)nn(C(F)(F)S(=O)(=O)CBr)c1OC(F)(F)F**

bond	length (Å)
C1-Si2	1.865
Si2-C3	1.862
Si2-C4	1.862
Si2-C5	1.882
C5:C6	1.433
C6-S7	1.749
C6:N8	1.319
N8:N9	1.371
N9-C10	1.426
C10-F11	1.325
C10-F12	1.335
C10-S13	1.870
S13=O14	1.424
S13=O15	1.427
S13-C16	1.786
C16-Br17	1.918
N9:C18	1.375
C18-O19	1.363
O19-C20	1.365
C20-F21	1.325
C20-F22	1.313
C20-F23	1.331
C18:C5	1.367

angle	value (degrees)
C1-Si2-C3	110.3
C1-Si2-C4	108.9
C1-Si2-C5	107.7
C3-Si2-C4	112.0
C3-Si2-C5	108.7
C4-Si2-C5	109.3
Si2-C5-C6	129.3
Si2-C5-C18	129.2
C6-C5-C18	101.5
C5-C6-S7	125.5
C5-C6-N8	114.0
S7-C6-N8	120.5
C6-N8-N9	104.5
N8-N9-C10	115.4

**C[Si](C)(C)c1c([N+](=O)[O-])cc(Sc2cc[nH]n2)c2ccccc12**

bond	length (Å)
C1-Si2	1.871
Si2-C3	1.881
Si2-C4	1.863
Si2-C5	1.912
C5:C6	1.376
C6-N7	1.470
N7=O8	1.222
N7-O9	1.225
C6:C10	1.404
C10:C11	1.369
C11-S12	1.767
S12-C13	1.748
C13:C14	1.411
C14:C15	1.375
C15:N16	1.353
N16:N17	1.338
C11:C18	1.429
C18:C19	1.416
C19:C20	1.371
C20:C21	1.407
C21:C22	1.371
C22:C23	1.419
C23:C5	1.438
N17:C13	1.333
C23:C18	1.426

angle	value (degrees)
C1-Si2-C3	104.1
C1-Si2-C4	111.8
C1-Si2-C5	110.9
C3-Si2-C4	110.3
C3-Si2-C5	108.7
C4-Si2-C5	110.8
Si2-C5-C6	122.6
Si2-C5-C23	122.6
C6-C5-C23	114.2
C5-C6-N7	120.0
C5-C6-C10	126.0
N7-C6-C10	114.0
C6-N7-O8	118.3
C6-N7-O9	116.9

**C[Si](C)(C)c1c[nH]c(Cl)c1**

bond	length (Å)
C1-Si2	1.868
Si2-C3	1.868
Si2-C4	1.868
Si2-C5	1.854
C5:C6	1.379
C6:N7	1.370
N7:C8	1.366
C8-Cl9	1.708
C8:C10	1.367
C10:C5	1.436

angle	value (degrees)
C1-Si2-C3	110.2
C1-Si2-C4	110.1
C1-Si2-C5	108.3
C3-Si2-C4	109.1
C3-Si2-C5	109.5
C4-Si2-C5	109.6
Si2-C5-C6	126.2
Si2-C5-C10	127.8
C6-C5-C10	106.0
C5-C6-N7	109.1
C6-N7-C8	108.6
N7-C8-Cl9	120.2
N7-C8-C10	109.0
Cl9-C8-C10	130.8

**C[Si](C)(C)c1c[nH]c2c(CN)cc(C(=O)Nc3cccnc3)cc12**

bond	length (Å)
C1-Si2	1.868
Si2-C3	1.868
Si2-C4	1.870
Si2-C5	1.853
C5:C6	1.376
C6:N7	1.373
N7:C8	1.368
C8:C9	1.402
C9-C10	1.503
C10-N11	1.469
C9:C12	1.382
C12:C13	1.410
C13-C14	1.491
C14=O15	1.218
C14-N16	1.374
N16-C17	1.400
C17:C18	1.393
C18:C19	1.389
C19:C20	1.387
C20:N21	1.337
N21:C22	1.328
C13:C23	1.388
C23:C24	1.400
C24:C5	1.445
C24:C8	1.411
C22:C17	1.399

angle	value (degrees)
C1-Si2-C3	110.0
C1-Si2-C4	109.0
C1-Si2-C5	109.8
C3-Si2-C4	109.8
C3-Si2-C5	108.3
C4-Si2-C5	109.9
Si2-C5-C6	126.3
Si2-C5-C24	128.9
C6-C5-C24	104.8
C5-C6-N7	111.0
C6-N7-C8	108.8
N7-C8-C9	129.3
N7-C8-C24	107.5
C9-C8-C24	123.2

**C[Si](C)(C)c1c[nH]c2cccc(C(=O)O)c12**

bond	length (Å)
C1-Si2	1.883
Si2-C3	1.867
Si2-C4	1.868
Si2-C5	1.875
C5:C6	1.379
C6:N7	1.367
N7:C8	1.369
C8:C9	1.391
C9:C10	1.382
C10:C11	1.398
C11:C12	1.392
C12-C13	1.472
C13=O14	1.208
C13-O15	1.350
C12:C16	1.416
C16:C5	1.454
C16:C8	1.419

angle	value (degrees)
C1-Si2-C3	105.0
C1-Si2-C4	105.1
C1-Si2-C5	105.0
C3-Si2-C4	113.6
C3-Si2-C5	113.4
C4-Si2-C5	113.6
Si2-C5-C6	117.6
Si2-C5-C16	138.1
C6-C5-C16	104.3
C5-C6-N7	111.8
C6-N7-C8	108.7
N7-C8-C9	128.1
N7-C8-C16	107.6
C9-C8-C16	124.3